**Electron affinities of radicals, computed (isolated molecules, 298.15 K, from a machine-learned potential, ±0.5 kcal/mol)**

{"radical": "CCc1ccccc1[S]", "anion": "CCc1ccccc1[S-]", "electron_affinity_kcal_per_mol": 55.4}